Electron affinities of radicals, computed (isolated molecules, 298.15 K, machine-learned potential, ±0.7 kcal/mol):

radical: anion | electron affinity (kcal/mol)
C[N]C1c2cc(C(C)C)c(NN)c(S(C)(=O)=O)c2CC1C=O: C[N-]C1c2cc(C(C)C)c(NN)c(S(C)(=O)=O)c2CC1C=O | 39.4
CNC1c2cc(C(C)C)c([N]N)c(S(C)(=O)=O)c2CC1C=O: CNC1c2cc(C(C)C)c([N-]N)c(S(C)(=O)=O)c2CC1C=O | 50.7
CNC1c2cc(C(C)C)c(N[NH])c(S(C)(=O)=O)c2CC1C=O: CNC1c2cc(C(C)C)c(N[NH-])c(S(C)(=O)=O)c2CC1C=O | 32.1
CNC1[C](C=O)Cc2c1cc(C(C)C)c(NN)c2S(C)(=O)=O: CNC1c2cc(C(C)C)c(NN)c(S(C)(=O)=O)c2C[C-]1C=O | 51.4